Geometry, calculated (gas phase, Å, at the energy minimum):

**N#Cc1ccc([C@H]2C[C@H]2c2ccco2)cc1, C14H11NO**

27
N#Cc1ccc([C@H]2C[C@H]2c2ccco2)cc1 C14H11NO
N 3.1398 -1.1258 4.2978
C 2.3845 -0.6793 3.5416
C 1.4488 -0.1294 2.6039
C 0.2305 -0.7740 2.3763
C -0.6665 -0.2422 1.4642
C -0.3678 0.9314 0.7673
C -1.3546 1.4888 -0.1988
C -0.9024 2.0610 -1.5086
C -1.6370 0.7514 -1.4985
C -0.9019 -0.4817 -1.7934
C 0.3126 -0.7508 -2.3368
C 0.4793 -2.1725 -2.2759
C -0.6484 -2.6567 -1.7054
O -1.5042 -1.6432 -1.4003
C 0.8505 1.5650 1.0052
C 1.7584 1.0443 1.9173
H 0.0010 -1.6856 2.9085
H -1.6022 -0.7489 1.2719
H -2.2212 1.9532 0.2539
H 0.1562 2.0216 -1.7205
H -1.4158 2.9252 -1.8999
H -2.6673 0.7618 -1.8261
H 1.0028 -0.0291 -2.7359
H 1.3202 -2.7502 -2.6151
H -0.9873 -3.6465 -1.4634
H 1.0901 2.4745 0.4718
H 2.7020 1.5377 2.0991

Rotational constants (GHz): 0.904, 0.369, 0.305

**CO[C@]12CCN[C@](S)(SC)[C@@H]1CCNC2, C10H20N2OS2**

35
CO[C@]12CCN[C@](S)(SC)[C@@H]1CCNC2 C10H20N2OS2
C -2.8116 0.5261 -0.1519
O -1.5232 0.3324 0.3870
C -0.4282 0.9040 -0.3321
C -0.4476 0.5330 -1.8087
C -0.2372 -0.9590 -1.9881
N 1.0574 -1.3135 -1.4107
C 1.1341 -1.1270 0.0184
S 2.8340 -1.5638 0.5373
S 0.0235 -2.2156 1.0205
C 0.4783 -3.8301 0.3633
C 0.8459 0.3550 0.3362
C 0.8527 0.7250 1.8154
C 0.7461 2.2429 1.9573
N -0.3974 2.8311 1.2624
C -0.4310 2.4272 -0.1329
H -2.9755 -0.0739 -1.0502
H -3.0137 1.5739 -0.3893
H -3.5121 0.2014 0.6129
H 0.3641 1.0669 -2.3068
H -1.3813 0.8544 -2.2720
H -1.0587 -1.5112 -1.5142
H -0.2099 -1.2188 -3.0454
H 1.3256 -2.2593 -1.6475
H 3.4311 -0.9302 -0.4830
H 0.1569 -3.9436 -0.6712
H -0.0581 -4.5560 0.9704
H 1.5467 -4.0118 0.4479
H 1.6759 0.8843 -0.1465
H 1.7727 0.3691 2.2803
H 0.0143 0.2474 2.3230
H 0.6879 2.5228 3.0086
H 1.6493 2.7074 1.5501
H -1.2457 2.4981 1.7059
H 0.4441 2.8454 -0.6378
H -1.3099 2.8656 -0.6085

Rotational constants (GHz): 0.724, 0.429, 0.366

**Fc1ccc2cccc(-c3ccccc3)c2c1, C16H11F**

28
Fc1ccc2cccc(-c3ccccc3)c2c1 C16H11F
F -2.3304 -3.2921 -0.7642
C -1.4574 -2.4000 -1.2626
C -1.0921 -2.5342 -2.6112
C -0.2211 -1.6209 -3.1415
C 0.3108 -0.5697 -2.3533
C 1.1895 0.3868 -2.9156
C 1.6781 1.4124 -2.1516
C 1.3211 1.5099 -0.7915
C 0.4825 0.5931 -0.1972
C 0.1646 0.7315 1.2442
C -0.3892 1.9176 1.7294
C -0.6612 2.0715 3.0844
C -0.3793 1.0414 3.9738
C 0.1787 -0.1422 3.5016
C 0.4475 -0.2965 2.1475
C -0.0587 -0.4699 -0.9838
C -0.9778 -1.4127 -0.4546
H -1.5073 -3.3410 -3.1962
H 0.0708 -1.6894 -4.1807
H 1.4624 0.2940 -3.9584
H 2.3477 2.1438 -2.5808
H 1.7323 2.3079 -0.1880
H -0.6161 2.7160 1.0356
H -1.0961 2.9937 3.4431
H -0.5913 1.1584 5.0269
H 0.4097 -0.9438 4.1888
H 0.8933 -1.2134 1.7859
H -1.3113 -1.3522 0.5699

Rotational constants (GHz): 0.745, 0.361, 0.258

**NC[C@H]1CC[C@H](C(=O)C[N+](=O)[O-])C[C@H]1Br, C9H15BrN2O3**

30
NC[C@H]1CC[C@H](C(=O)C[N+](=O)[O-])C[C@H]1Br C9H15BrN2O3
N -4.1433 0.6944 0.5610
C -2.9362 0.8765 1.3628
C -1.6927 0.6913 0.5056
C -0.4120 0.9638 1.2856
C 0.8198 0.8485 0.3934
C 0.8755 -0.5246 -0.2972
C 2.0757 -0.5508 -1.2129
O 2.0430 -0.2208 -2.3709
C 3.3721 -1.0041 -0.5505
N 4.5148 -0.7552 -1.4598
O 4.8614 -1.6722 -2.1842
O 5.0029 0.3628 -1.4324
C -0.4090 -0.7889 -1.0742
C -1.6419 -0.6570 -0.2006
Br -1.6726 -2.1423 1.0994
H -4.9492 0.5549 1.1531
H -4.3283 1.5173 0.0032
H -2.9363 0.1253 2.1525
H -2.8765 1.8576 1.8477
H -1.7467 1.4217 -0.3150
H -0.4559 1.9633 1.7213
H -0.3389 0.2545 2.1138
H 1.7253 1.0190 0.9788
H 0.7878 1.6201 -0.3808
H 1.0025 -1.2932 0.4712
H 3.5506 -0.4488 0.3664
H 3.3281 -2.0723 -0.3522
H -0.4866 -0.0523 -1.8783
H -0.3789 -1.7722 -1.5419
H -2.5546 -0.8162 -0.7646

Rotational constants (GHz): 0.958, 0.203, 0.184

**NC[C@H]1CC[C@@H](C(=O)C[N+](=O)[O-])C[C@@H]1Br, C9H15BrN2O3**

30
NC[C@H]1CC[C@@H](C(=O)C[N+](=O)[O-])C[C@@H]1Br C9H15BrN2O3
N -2.2460 -1.9961 2.4326
C -1.0296 -1.2004 2.5873
C -0.2233 -1.1768 1.2942
C -1.0528 -0.5937 0.1458
C -0.2823 -0.5670 -1.1667
C 1.0164 0.2473 -1.0349
C 0.6951 1.7186 -0.9168
O 0.8588 2.3729 0.0849
C 0.0467 2.4253 -2.1128
N 0.4915 1.8579 -3.4131
O -0.3084 1.1970 -4.0579
O 1.6507 2.0767 -3.7300
C 1.8498 -0.2595 0.1426
C 1.0503 -0.3567 1.4333
Br 2.2371 -1.1329 2.7912
H -2.9720 -1.4656 1.9714
H -2.6113 -2.2511 3.3391
H -1.2225 -0.1639 2.8959
H -0.4273 -1.6594 3.3684
H 0.0431 -2.2072 1.0380
H -1.3733 0.4195 0.4173
H -1.9533 -1.1947 0.0199
H -0.0061 -1.5860 -1.4449
H -0.9028 -0.1818 -1.9765
H 1.5992 0.1223 -1.9519
H -1.0339 2.3230 -2.0672
H 0.3459 3.4675 -2.0950
H 2.7140 0.3842 0.2995
H 2.2215 -1.2542 -0.1111
H 0.8248 0.6349 1.8171

Rotational constants (GHz): 0.770, 0.234, 0.199

**OOCCCF, C3H7FO2**

13
OOCCCF C3H7FO2
O -1.2637 -1.6737 0.8769
O -0.7354 -0.4221 1.3986
C 0.5551 -0.2693 0.8280
C 0.5044 -0.0609 -0.6729
C -0.2412 1.1941 -1.0494
F 0.4360 2.3034 -0.5469
H -1.3714 -2.1568 1.7032
H 1.1765 -1.1277 1.0870
H 0.9428 0.6193 1.3261
H 0.0179 -0.9158 -1.1428
H 1.5238 -0.0063 -1.0581
H -1.2412 1.2021 -0.6202
H -0.3034 1.3138 -2.1293

Rotational constants (GHz): 7.603, 1.836, 1.796